## Proton affinities (computed, isolated molecules, 298.15 K, ±2 kJ/mol)

### COC(=O)CS(=O)(=O)NCO

ion formed: atom, proton affinity (kJ/mol)
COC(=[OH+])CS(=O)(=O)NCO: O, 841
COC(=O)CS(=O)(=[OH+])NCO: O, 819
C[OH+]C(=O)CS(=O)(=O)NCO: O, 772

### COC(=O)CS(=O)(=O)NCOC(C)=O

COC(=O)CS(=O)(=O)NCOC(C)=[OH+]: O, 863
COC(=[OH+])CS(=O)(=O)NCOC(C)=O: O, 857
C[OH+]C(=O)CS(=O)(=O)NCOC(C)=O: O, 802
COC(=O)CS(=O)(=O)NC[OH+]C(C)=O: O, 798

### COC(=O)CS(=O)(=O)NCS

COC(=[OH+])CS(=O)(=O)NCS: O, 837
COC(=O)CS(=O)(=O)NC[SH2+]: S, 797

### COC(=O)CS(=O)(=O)NCS(C)(=O)=O

COC(=[OH+])CS(=O)(=O)NCS(C)(=O)=O: O, 866
COC(=O)CS(=O)(=[OH+])NCS(C)(=O)=O: O, 843
COC(=O)CS(=O)(=O)NCS(C)(=O)=[OH+]: O, 839
C[OH+]C(=O)CS(=O)(=O)NCS(C)(=O)=O: O, 782